## Tautomeric equilibria, computed (gas phase, 298.15 K, machine-learned potential, ±1.5 kJ/mol)

| tautomer A | tautomer B | ΔH (A to B) (kJ/mol) | ΔG (A to B) (kJ/mol) |
| --- | --- | --- | --- |
| C=CCC(C)N=O | C=CCC(C)=NO | -74 | -74 |
| C=CCC(CBr)N=O | C=CCC(CBr)=NO | -73 | -73 |
| C=CCC(CCC)N=O | C=CCC(CCC)=NO | -73 | -68 |
| C=CCC(CCO)N=O | C=CCC(CCO)=NO | -79 | -74 |
| C=CCC(CO)N=O | C=CCC(CO)=NO | -72 | -73 |
| CC#CCCN=O | CC#CCC=NO | -61 | -61 |